Geometry and vibrations, calculated (isolated molecules, Å, at the energy minimum):

CC(=O)O[C@@H]1C[C@H](c2ccccc2)OC1=O, C12H12O4:

28
C12H12O4
H -1.750 -3.173 0.719
C 1.092 0.725 1.838
C -2.319 -3.081 -1.351
C 0.873 -0.519 0.998
H -0.887 -1.384 1.945
H 3.172 3.919 0.762
H -0.938 0.530 -1.268
C -0.646 -0.732 1.103
O 2.165 1.571 1.449
C -2.371 -2.294 -2.494
H 1.422 -1.385 1.358
O -0.485 2.561 2.138
H 1.145 -0.327 -0.035
H 1.307 0.477 2.877
O 1.050 2.061 -0.441
C 2.006 2.221 0.273
H 4.094 2.583 0.087
C -1.274 -1.270 -0.147
C -1.876 -0.991 -2.463
C -1.777 -2.566 -0.177
C -0.259 1.436 1.811
H 3.055 3.568 -0.978
H -1.921 -0.375 -3.349
O -1.206 0.568 1.406
H -2.799 -2.688 -3.405
C 3.160 3.134 0.009
H -2.708 -4.090 -1.368
C -1.324 -0.480 -1.296

Harmonic vibrations (cm^-1): 33, 36, 56, 76, 98, 121, 142, 200, 238, 274, 296, 305, 372, 409, 453, 493, 550, 586, 609, 618, 624, 665, 689, 711, 764, 778, 804, 836, 863, 896, 937, 968, 993, 1002, 1011, 1018, 1042, 1050, 1058, 1074, 1096, 1114, 1148, 1174, 1191, 1202, 1222, 1250, 1268, 1303, 1324, 1327, 1358, 1364, 1397, 1406, 1416, 1480, 1487, 1491, 1499, 1536, 1637, 1657, 1801, 1860, 3055, 3068, 3092, 3098, 3145, 3157, 3171, 3182, 3184, 3189, 3199, 3209
Zero-point energy: 583 kJ/mol
Entropy at 298.15 K (vibrations below 60 cm^-1 counted as 60): 497.7 J/(mol K)
Rotational constants (GHz): 1.125, 0.319, 0.290

COC(=O)CN(C)/C=C/c1ccc([N+](=O)[O-])cc1, C12H14N2O4:

32
C12H14N2O4
H 2.184 -0.219 -2.634
H 2.921 2.025 3.571
O -6.526 0.143 -0.975
H -1.497 -2.020 0.354
O -6.202 -1.487 0.414
C 3.901 1.710 3.225
H 0.481 -1.195 0.503
H 0.101 0.426 -2.074
H 2.578 -1.428 1.260
O 2.468 1.668 1.017
N 2.122 -0.605 -0.592
H 3.967 -0.949 0.306
C -4.361 -0.534 -0.588
C -3.513 -1.409 0.077
H -4.565 1.084 -1.968
C -1.614 -0.341 -0.997
C 3.020 0.651 1.343
H 2.391 1.226 -1.616
C 2.622 0.162 -1.713
H 4.537 1.443 4.060
H 3.702 0.037 -1.769
C -3.876 0.424 -1.465
N -5.802 -0.634 -0.368
H -3.929 -2.154 0.737
C 2.951 -0.662 0.579
C -2.508 0.511 -1.662
C -0.184 -0.176 -1.222
C -2.150 -1.314 -0.138
O 3.784 0.519 2.433
H 4.347 2.508 2.639
C 0.765 -0.670 -0.402
H -2.116 1.262 -2.335

Harmonic vibrations (cm^-1): 19, 23, 33, 56, 59, 84, 118, 143, 151, 168, 196, 216, 230, 250, 285, 315, 332, 364, 412, 419, 431, 486, 516, 536, 559, 585, 642, 685, 703, 715, 764, 815, 841, 846, 872, 878, 902, 914, 957, 983, 992, 1005, 1030, 1031, 1116, 1126, 1135, 1148, 1185, 1203, 1215, 1216, 1246, 1250, 1264, 1326, 1341, 1345, 1381, 1390, 1408, 1421, 1446, 1456, 1471, 1480, 1495, 1497, 1508, 1525, 1539, 1573, 1642, 1645, 1694, 1809, 3020, 3058, 3070, 3096, 3107, 3131, 3154, 3164, 3185, 3187, 3190, 3194, 3232, 3234
Zero-point energy: 664 kJ/mol
Entropy at 298.15 K (vibrations below 60 cm^-1 counted as 60): 570.2 J/(mol K)
Rotational constants (GHz): 0.979, 0.136, 0.130

COC(=O)CN(C)/C=C\c1ccc([N+](=O)[O-])cc1, C12H14N2O4:

32
C12H14N2O4
O -0.256 1.152 -2.119
O 3.541 -3.435 -1.527
N -1.842 1.138 1.130
H 1.521 -3.975 -0.366
H 1.744 1.689 -2.242
C -1.890 0.097 2.032
N 3.369 -2.267 -1.206
H -2.621 0.232 2.822
C 0.822 1.800 -2.807
H -1.494 -0.196 -0.438
H -1.441 -1.780 2.774
C 1.340 -2.972 -0.012
C 0.940 -0.359 0.871
C -2.635 2.318 1.414
H 2.767 0.105 -0.175
C -1.155 -1.037 2.042
C 2.044 -0.652 0.087
H -2.661 2.490 2.486
C -1.658 0.865 -0.271
H -2.169 3.182 0.946
H -2.562 1.139 -0.829
C -0.510 1.633 -0.897
H -3.661 2.219 1.040
H 0.797 0.649 1.234
O 4.088 -1.339 -1.552
H -0.460 -3.441 1.040
O 0.074 2.556 -0.393
C 2.220 -1.956 -0.355
H 0.605 2.856 -2.940
C 0.006 -1.350 1.206
C 0.240 -2.661 0.772
H 0.899 1.297 -3.764

Harmonic vibrations (cm^-1): 18, 37, 45, 56, 75, 90, 117, 138, 144, 153, 172, 196, 243, 256, 286, 308, 341, 370, 390, 423, 456, 465, 522, 548, 574, 618, 637, 702, 712, 726, 754, 776, 808, 857, 868, 880, 906, 930, 950, 988, 999, 1014, 1032, 1037, 1089, 1121, 1133, 1152, 1184, 1192, 1198, 1215, 1222, 1238, 1255, 1314, 1327, 1342, 1382, 1399, 1417, 1434, 1452, 1463, 1479, 1483, 1497, 1504, 1505, 1523, 1536, 1574, 1642, 1643, 1681, 1805, 2988, 2998, 3066, 3101, 3135, 3145, 3150, 3152, 3185, 3186, 3188, 3199, 3228, 3233
Zero-point energy: 664 kJ/mol
Entropy at 298.15 K (vibrations below 60 cm^-1 counted as 60): 566.2 J/(mol K)
Rotational constants (GHz): 0.658, 0.291, 0.221

CC(=O)N/C=C/[C@@H]1C[C@@H]1OC(C)=O, C9H13NO3:

26
C9H13NO3
C -0.642 1.438 2.235
C 2.961 1.700 1.720
H -0.715 1.198 3.284
O 0.625 1.925 1.850
C -0.042 -2.743 -3.783
H 3.782 1.160 2.176
H -1.547 2.745 0.732
C -1.790 2.037 1.511
N -0.446 -1.312 -1.857
O 1.533 0.120 2.843
H 0.533 -3.663 -3.700
H 3.010 1.589 0.637
C -1.012 -0.939 -0.638
H 0.620 -1.931 -4.075
H -0.793 -2.890 -4.555
H -0.125 0.962 -0.500
H -1.661 -1.696 -0.223
O -1.523 -3.302 -1.994
H 0.194 -0.684 -2.308
C -0.745 -2.500 -2.472
C -0.782 0.232 -0.039
C -1.397 0.592 1.249
H -2.028 -0.170 1.686
C 1.663 1.134 2.213
H -2.697 2.239 2.059
H 3.023 2.760 1.949

Harmonic vibrations (cm^-1): 17, 24, 37, 45, 67, 76, 102, 129, 171, 204, 251, 303, 330, 382, 404, 466, 494, 497, 570, 609, 626, 637, 684, 791, 829, 841, 873, 927, 970, 982, 993, 1008, 1043, 1054, 1058, 1071, 1075, 1123, 1170, 1173, 1212, 1236, 1250, 1274, 1298, 1316, 1386, 1404, 1410, 1419, 1480, 1481, 1488, 1491, 1498, 1544, 1732, 1763, 1812, 3058, 3065, 3141, 3144, 3147, 3148, 3150, 3173, 3182, 3202, 3219, 3246, 3650
Zero-point energy: 557 kJ/mol
Entropy at 298.15 K (vibrations below 60 cm^-1 counted as 60): 515.8 J/(mol K)
Rotational constants (GHz): 1.314, 0.335, 0.295

CN(C)[C@@H]1C(Cl)(Cl)CC[C@]1(S)NN, C7H15Cl2N3S:

28
C7H15Cl2N3S
Cl 1.810 1.533 1.226
H -1.615 -1.665 -1.471
N 0.879 -0.147 -1.617
Cl -0.284 0.811 3.079
C 0.583 0.297 1.612
H -3.002 0.052 0.574
S -0.592 -2.398 -1.005
H -2.579 1.583 1.366
H 2.576 -0.902 -2.303
C 0.427 -0.930 -0.495
C -0.718 2.256 -0.462
H -1.084 -0.732 0.974
H -0.627 2.870 0.440
C 1.291 -1.038 1.792
N 1.613 -0.854 -2.606
H 2.513 -0.964 0.014
C -0.409 -0.040 0.470
N -1.256 0.929 -0.182
H -3.228 1.578 -0.282
H 1.744 -2.533 0.264
C -2.582 1.043 0.413
H 0.257 2.183 -0.933
C 1.604 -1.458 0.353
H 2.170 -0.949 2.425
H 0.589 -1.732 2.257
H 1.256 -1.804 -2.687
H -1.404 2.755 -1.146
H 0.070 0.258 -2.070

Harmonic vibrations (cm^-1): 46, 85, 115, 144, 159, 177, 190, 204, 232, 250, 272, 296, 302, 329, 342, 348, 361, 367, 384, 434, 436, 535, 576, 585, 653, 738, 785, 830, 844, 891, 912, 930, 968, 991, 1004, 1063, 1075, 1088, 1124, 1130, 1142, 1189, 1199, 1206, 1221, 1249, 1257, 1309, 1323, 1340, 1342, 1358, 1436, 1452, 1481, 1486, 1494, 1497, 1498, 1512, 1517, 1532, 1671, 2678, 2994, 2996, 3066, 3074, 3074, 3079, 3080, 3121, 3125, 3141, 3162, 3414, 3522, 3565
Zero-point energy: 604 kJ/mol
Entropy at 298.15 K (vibrations below 60 cm^-1 counted as 60): 496.9 J/(mol K)
Rotational constants (GHz): 0.728, 0.459, 0.424